**Computed isomers of C12H16O2 (isolated molecules, 298.15 K, ±1 kJ/mol)**

| isomer | enthalpy above the lowest of these (kJ/mol) |
| --- | --- |
| Cc1ccc(CO/C=C/CCO)cc1 | 0.0 |
| Cc1ccc(CO/C=C\CCO)cc1 | 6.9 |